Relaxed molecules, computed positions (Å). Atoms in the order of the SMILES, hydrogens last

{"atoms": ["O", "C", "O", "C", "C", "O", "C", "C", "O", "Si", "H", "H", "H", "H", "H", "H", "H", "H", "H", "H"],
 "positions": [[2.487, 0.294, -1.084], [1.899, -0.113, -2.051], [2.518, -0.514, -3.174], [0.404, -0.249, -2.178], [-0.316, 0.427, -1.026], [-0.887, 1.481, -1.205], [-0.301, -0.275, 0.308], [-0.935, 0.552, 1.417], [-2.31, 0.82, 1.143], [-0.887, -0.328, 3.085], [3.466, -0.404, -3.021], [0.084, 0.195, -3.118], [0.171, -1.315, -2.208], [0.738, -0.522, 0.541], [-0.837, -1.223, 0.186], [-0.379, 1.493, 1.5], [-2.322, 1.37, 0.353], [-1.492, 0.521, 4.126], [-1.621, -1.604, 2.98], [0.522, -0.61, 3.43]]}

SMILES: O=C(O)CC(=O)C[C@@H](O)[SiH3]

---

{"atoms": ["C", "O", "C", "O", "C", "O", "C", "C", "C", "C", "C", "H", "H", "H", "H", "H", "H", "H", "H", "H", "H", "H", "H", "H", "H", "H", "H"],
 "positions": [[-2.46, -0.422, 2.1], [-1.148, 0.085, 2.278], [-0.529, 0.625, 1.122], [-1.186, 1.799, 0.709], [0.874, 0.959, 1.608], [1.565, -0.18, 2.066], [-0.561, -0.336, -0.056], [0.252, 0.094, -1.261], [1.778, -0.172, -1.311], [1.62, -0.554, -2.798], [0.117, -0.78, -2.529], [-3.081, 0.284, 1.549], [-2.871, -0.561, 3.096], [-2.451, -1.38, 1.582], [-1.144, 2.424, 1.439], [0.775, 1.71, 2.404], [1.451, 1.39, 0.796], [0.985, -0.602, 2.707], [-0.214, -1.312, 0.29], [-1.604, -0.442, -0.363], [0.039, 1.136, -1.504], [2.038, -1.033, -0.696], [2.453, 0.646, -1.069], [2.2, -1.394, -3.171], [1.781, 0.305, -3.447], [-0.599, -0.469, -3.288], [-0.08, -1.817, -2.256]]}

SMILES: CO[C@@](O)(CO)CC1CCC1

---

{"atoms": ["C", "C", "N", "C", "S", "N", "C", "C", "C", "C", "S", "H", "H", "H", "H", "H", "H", "H", "H", "H", "H"],
 "positions": [[0.946, -3.081, 0.246], [1.032, -1.877, 1.167], [0.234, -0.759, 0.695], [-1.078, -0.628, 0.934], [-1.985, -1.671, 1.861], [-1.676, 0.461, 0.343], [-0.975, 1.517, -0.26], [-0.539, 1.591, -1.554], [0.172, 2.791, -1.821], [0.259, 3.603, -0.724], [-0.5, 2.915, 0.645], [-0.085, -3.42, 0.176], [1.305, -2.835, -0.753], [1.553, -3.898, 0.635], [2.059, -1.522, 1.251], [0.675, -2.136, 2.161], [0.665, -0.088, 0.081], [-2.628, 0.6, 0.636], [-0.741, 0.816, -2.277], [0.588, 3.048, -2.782], [0.721, 4.572, -0.655]]}

SMILES: CCNC(=S)Nc1cccs1

---

{"atoms": ["C", "C", "C", "C", "C", "C", "C", "C", "C", "C", "C", "C", "N", "C", "C", "H", "H", "H", "H", "H", "H", "H", "H", "H", "H", "H", "H", "H"],
 "positions": [[6.249, -0.306, 1.804], [5.4, -1.107, 1.485], [4.426, -2.07, 1.113], [3.158, -1.751, 0.775], [2.183, -2.742, 0.395], [0.899, -2.496, 0.043], [0.258, -1.205, -0.016], [-1.03, -1.062, -0.392], [-1.782, 0.183, -0.492], [-1.216, 1.446, -0.269], [-1.971, 2.6, -0.369], [-3.329, 2.539, -0.702], [-4.102, 3.698, -0.74], [-3.904, 1.289, -0.931], [-3.138, 0.137, -0.828], [6.987, 0.403, 2.084], [4.738, -3.107, 1.106], [2.87, -0.708, 0.791], [2.523, -3.771, 0.391], [0.278, -3.344, -0.224], [0.837, -0.332, 0.254], [-1.583, -1.96, -0.646], [-0.169, 1.534, -0.017], [-1.512, 3.562, -0.186], [-4.928, 3.632, -1.31], [-3.586, 4.54, -0.931], [-4.953, 1.221, -1.187], [-3.602, -0.823, -1.009]]}

SMILES: C#C/C=C/C=C\C=C\c1ccc(N)cc1

---

{"atoms": ["C", "C", "C", "C", "O", "O", "N", "C", "S", "C", "H", "H", "H", "H", "H", "H", "H", "H", "H"],
 "positions": [[1.803, 1.756, 3.392], [0.864, 1.858, 2.455], [0.01, 0.71, 2.017], [-0.042, 0.582, 0.513], [0.141, 1.458, -0.276], [-0.363, -0.707, 0.197], [-0.566, -0.882, -1.201], [-0.649, -2.135, -1.435], [-0.921, -2.74, -3.03], [-1.016, -1.19, -3.939], [2.007, 0.817, 3.889], [2.391, 2.613, 3.687], [0.685, 2.802, 1.96], [0.344, -0.229, 2.457], [-1.025, 0.862, 2.339], [-0.553, -2.884, -0.653], [-0.095, -0.629, -3.815], [-1.161, -1.461, -4.981], [-1.852, -0.599, -3.58]]}

SMILES: C=CCC(=O)O/N=C/SC

---

{"atoms": ["C", "O", "C", "O", "C", "C", "O", "C", "C", "C", "C", "N", "H", "H", "H", "H", "H", "H", "H", "H", "H"],
 "positions": [[-1.955, -1.665, 2.189], [-0.889, -1.934, 1.268], [0.165, -1.122, 1.378], [0.247, -0.229, 2.185], [1.213, -1.466, 0.349], [0.738, -1.178, -1.073], [0.598, -2.081, -1.869], [0.459, 0.219, -1.472], [0.671, 1.275, -0.681], [0.399, 2.701, -1.062], [-0.121, 2.857, -2.419], [-0.532, 2.962, -3.494], [-2.316, -0.648, 2.056], [-1.608, -1.792, 3.211], [-2.73, -2.383, 1.952], [1.43, -2.53, 0.393], [2.108, -0.892, 0.576], [0.073, 0.333, -2.477], [1.052, 1.146, 0.324], [1.314, 3.289, -0.972], [-0.317, 3.136, -0.363]]}

SMILES: COC(=O)CC(=O)/C=C/CC#N

---

{"atoms": ["C", "C", "C", "C", "S", "C", "C", "C", "N", "C", "C", "H", "H", "H", "H", "H", "H", "H", "H", "H", "H", "H"],
 "positions": [[3.107, -1.034, 0.262], [1.592, -1.149, 0.215], [1.029, -0.63, -1.112], [-0.473, -0.711, -1.146], [-1.22, -1.862, -2.025], [-1.234, 0.261, -0.319], [-2.587, 0.07, -0.031], [-3.258, 1.004, 0.743], [-2.689, 2.105, 1.246], [-1.397, 2.286, 0.97], [-0.634, 1.406, 0.211], [3.568, -1.599, -0.547], [3.5, -1.414, 1.204], [3.422, 0.006, 0.164], [1.289, -2.19, 0.334], [1.149, -0.596, 1.046], [1.355, 0.4, -1.269], [1.422, -1.228, -1.932], [-3.1, -0.802, -0.41], [-4.305, 0.865, 0.975], [-0.943, 3.179, 1.382], [0.407, 1.632, 0.038]]}

SMILES: CCCC(=S)c1ccncc1

---

{"atoms": ["C", "C", "O", "C", "C", "C", "C", "C", "C", "C", "N", "C", "C", "N", "C", "C", "H", "H", "H", "H", "H", "H", "H", "H", "H", "H", "H", "H", "H", "H", "H", "H", "H", "H"],
 "positions": [[3.212, -1.392, 0.311], [3.163, -0.645, -0.794], [2.109, -0.438, -1.618], [0.967, -1.308, -1.479], [0.011, -0.823, -0.431], [0.184, 0.279, 0.303], [-0.721, 0.794, 1.332], [-1.955, 0.209, 1.638], [-2.774, 0.731, 2.623], [-2.391, 1.868, 3.343], [-3.193, 2.354, 4.377], [-1.167, 2.462, 3.045], [-0.352, 1.93, 2.056], [0.316, -1.455, -2.745], [1.152, -2.141, -3.718], [-0.207, -0.211, -3.291], [2.356, -1.909, 0.713], [4.148, -1.46, 0.839], [4.028, -0.098, -1.147], [1.352, -2.295, -1.2], [-0.863, -1.453, -0.311], [1.083, 0.862, 0.137], [-2.285, -0.668, 1.1], [-3.722, 0.257, 2.844], [-3.054, 3.328, 4.587], [-4.171, 2.136, 4.28], [-0.85, 3.341, 3.594], [0.596, 2.407, 1.839], [2.014, -1.539, -4.031], [0.555, -2.374, -4.597], [1.517, -3.075, -3.291], [-0.806, -0.442, -4.17], [0.589, 0.484, -3.584], [-0.841, 0.278, -2.556]]}

SMILES: C=CO[C@@H](/C=C/c1ccc(N)cc1)N(C)C